## Electron affinities of radicals, computed (gas phase, 298.15 K, ±0.5 kcal/mol)

radical	anion	electron affinity (kcal/mol)
O=C([N]CO)c1cccc(Br)c1	O=C([N-]CO)c1cccc(Br)c1	79.4
[O]CNC(=O)c1cccc(Br)c1	O=C(NC[O-])c1cccc(Br)c1	66.1
COC(Cc1ccco1)=NCc1ccc([NH])cc1	COC(Cc1ccco1)=NCc1ccc([NH-])cc1	41.6